## Computed geometry (isolated molecules, Å, at the energy minimum)

### C[S@](=O)[C@@H](Cl)CC[Si](C)(C)C, C7H17ClOSSi

28
C[S@](=O)[C@@H](Cl)CC[Si](C)(C)C C7H17ClOSSi
C 0.86 0.41 3.84
S 1.65 -1.09 3.26
O 2.89 -0.67 2.55
C 0.47 -1.53 1.93
Cl -1.07 -2.00 2.68
C 0.31 -0.46 0.87
C -0.36 -0.99 -0.40
Si -0.53 0.29 -1.77
C -1.52 1.75 -1.13
C -1.42 -0.50 -3.21
C 1.16 0.87 -2.29
H -0.16 0.20 4.15
H 0.91 1.16 3.05
H 1.45 0.74 4.70
H 0.90 -2.43 1.50
H -0.27 0.37 1.28
H 1.31 -0.09 0.65
H -1.36 -1.37 -0.15
H 0.21 -1.83 -0.79
H -1.67 2.49 -1.92
H -1.01 2.25 -0.31
H -2.51 1.44 -0.78
H -1.54 0.21 -4.03
H -2.41 -0.84 -2.92
H -0.86 -1.36 -3.59
H 1.69 1.36 -1.46
H 1.10 1.59 -3.10
H 1.78 0.04 -2.63

Rotational constants (GHz): 1.101, 0.337, 0.301

### C[S@](=O)[C@H](Cl)CCc1ccc([N+](=O)[O-])cc1, C10H12ClNO3S

28
C[S@](=O)[C@H](Cl)CCc1ccc([N+](=O)[O-])cc1 C10H12ClNO3S
C 2.41 -2.31 2.24
S 1.08 -3.10 1.34
O 1.58 -3.32 -0.04
C -0.00 -1.63 1.21
Cl -0.62 -1.24 2.84
C -1.12 -1.93 0.24
C -2.04 -0.73 -0.02
C -1.29 0.47 -0.52
C -0.71 0.46 -1.80
C 0.01 1.55 -2.26
C 0.15 2.65 -1.43
N 0.91 3.81 -1.91
O 1.03 4.77 -1.16
O 1.39 3.75 -3.04
C -0.40 2.70 -0.16
C -1.12 1.59 0.29
H 3.18 -3.06 2.37
H 2.05 -1.96 3.20
H 2.79 -1.49 1.63
H 0.61 -0.79 0.88
H -0.64 -2.25 -0.69
H -1.70 -2.77 0.61
H -2.57 -0.48 0.90
H -2.79 -1.03 -0.75
H -0.83 -0.40 -2.43
H 0.46 1.56 -3.24
H -0.27 3.58 0.45
H -1.56 1.61 1.27

Rotational constants (GHz): 0.738, 0.199, 0.192

### C[S@](=O)CC[C@H](Cl)C(N)=O, C5H10ClNO2S

20
C[S@](=O)CC[C@H](Cl)C(N)=O C5H10ClNO2S
C -0.24 1.57 -2.17
S 1.17 1.03 -1.21
O 1.35 -0.42 -1.51
C 0.46 1.19 0.45
C -0.88 0.51 0.72
C -0.86 -1.00 0.53
Cl -2.49 -1.64 0.89
C 0.15 -1.64 1.48
N 1.25 -2.13 0.85
O -0.01 -1.66 2.68
H 0.08 1.58 -3.21
H -0.53 2.57 -1.86
H -1.06 0.87 -2.04
H 1.24 0.80 1.10
H 0.39 2.26 0.62
H -1.15 0.71 1.76
H -1.67 0.94 0.10
H -0.65 -1.27 -0.50
H 1.44 -1.84 -0.10
H 2.00 -2.44 1.43

Rotational constants (GHz): 1.458, 0.653, 0.548

### C[S@](=O)CC[C@@H](Cl)C(N)=O, C5H10ClNO2S

20
C[S@](=O)CC[C@@H](Cl)C(N)=O C5H10ClNO2S
C 2.55 -0.06 -1.96
S 1.69 -1.07 -0.75
O 0.46 -1.57 -1.43
C 1.18 0.30 0.31
C 0.27 -0.19 1.43
C -1.14 -0.51 0.96
Cl -2.05 -1.30 2.29
C -1.90 0.74 0.53
N -3.13 0.50 0.00
O -1.42 1.85 0.61
H 3.40 0.44 -1.48
H 1.85 0.66 -2.37
H 2.91 -0.73 -2.74
H 2.10 0.71 0.73
H 0.70 1.06 -0.30
H 0.69 -1.09 1.89
H 0.21 0.58 2.20
H -1.12 -1.23 0.14
H -3.56 -0.39 0.13
H -3.71 1.29 -0.19

Rotational constants (GHz): 1.561, 0.553, 0.498

### C[S@](=O)CC[C@H](Cl)C=O, C5H9ClO2S

18
C[S@](=O)CC[C@H](Cl)C=O C5H9ClO2S
C 1.58 2.63 0.10
S -0.01 1.81 0.04
O -0.36 1.44 1.44
C 0.58 0.30 -0.77
C -0.52 -0.75 -0.80
C -0.73 -1.46 0.52
Cl 0.70 -2.45 0.97
C -1.91 -2.40 0.50
O -2.70 -2.45 -0.40
H 1.94 2.80 -0.91
H 2.28 2.00 0.66
H 1.43 3.57 0.61
H 1.46 -0.06 -0.23
H 0.87 0.59 -1.78
H -1.47 -0.30 -1.09
H -0.29 -1.50 -1.57
H -0.85 -0.74 1.33
H -2.00 -3.05 1.39

Rotational constants (GHz): 1.919, 0.643, 0.565

### C[S@](=O)CC[C@@H](Cl)C=O, C5H9ClO2S

18
C[S@](=O)CC[C@@H](Cl)C=O C5H9ClO2S
C -1.00 -1.88 -1.99
S -0.54 -1.67 -0.27
O -1.72 -1.06 0.41
C 0.65 -0.34 -0.55
C 1.21 0.20 0.76
C 0.21 0.98 1.59
Cl 0.94 1.46 3.15
C -0.24 2.28 0.96
O 0.16 2.68 -0.11
H -1.39 -0.93 -2.36
H -0.13 -2.20 -2.56
H -1.77 -2.64 -2.02
H 1.45 -0.77 -1.15
H 0.15 0.44 -1.12
H 1.60 -0.62 1.37
H 2.05 0.86 0.53
H -0.67 0.38 1.83
H -0.96 2.86 1.55

Rotational constants (GHz): 2.077, 0.625, 0.564